Conformers (computed, gas phase, atoms numbered as in the SMILES, hydrogens last, ±0.4 kJ/mol)

O=C[C@@]1(CO)CNC[C@H]2Oc3cnc(B(O)O)nc3[C@@H]21

conformer	shape	energy above the lowest (kJ/mol)
1	O1-C2-C3-C4 -6°; C2-C3-C4-O5 61°; C3-C4-O5-H24 -69°; N13-C14-B15-O16 0°; C14-B15-O16-H32 0°; C2 on C3 equatorial; C4 on C3 axial; O10 on C9 equatorial; C19 on C20 equatorial; hydrogen bond O5-H···O1 2.11 Å	0.0
2	O1-C2-C3-C4 -167°; C2-C3-C4-O5 58°; C3-C4-O5-H24 -178°; N13-C14-B15-O16 -1°; C14-B15-O16-H32 1°; C2 on C3 equatorial; C4 on C3 axial; O10 on C9 equatorial; C19 on C20 equatorial	5.8
3	O1-C2-C3-C4 -139°; C2-C3-C4-O5 54°; C3-C4-O5-H24 79°; N13-C14-B15-O16 10°; C14-B15-O16-H32 -180°; C2 on C3 equatorial; C4 on C3 axial; O10 on C9 equatorial; C19 on C20 equatorial	45.9

O=C[C@@]1(CO)CNC[C@H]2Oc3cnc(B(O)O)nc3[C@H]21

conformer	shape	energy above the lowest (kJ/mol)
1	O1-C2-C3-C4 -133°; C2-C3-C4-O5 52°; C3-C4-O5-H24 70°; N13-C14-B15-O16 179°; C14-B15-O16-H32 -180°; C2 on C3 axial; C4 on C3 equatorial; O10 on C9 axial; C19 on C20 equatorial; hydrogen bond N7-H···O1 2.29 Å; hydrogen bond O17-H···N13 2.24 Å	0.0
2	O1-C2-C3-C4 -9°; C2-C3-C4-O5 -179°; C3-C4-O5-H24 -95°; N13-C14-B15-O16 -179°; C14-B15-O16-H32 0°	1.0
3	O1-C2-C3-C4 -3°; C2-C3-C4-O5 64°; C3-C4-O5-H24 -72°; N13-C14-B15-O16 -180°; C14-B15-O16-H32 0°; hydrogen bond O5-H···O1 2.18 Å	3.1
4	O1-C2-C3-C4 -113°; C2-C3-C4-O5 61°; C3-C4-O5-H24 178°; N13-C14-B15-O16 1°; C14-B15-O16-H32 0°; C2 on C3 equatorial; C4 on C3 axial; O10 on C9 equatorial; C19 on C20 axial; hydrogen bond O16-H···N13 2.23 Å	6.4
5	O1-C2-C3-C4 -97°; C2-C3-C4-O5 -154°; C3-C4-O5-H24 85°; N13-C14-B15-O16 -5°; C14-B15-O16-H32 180°; hydrogen bond O5-H···N18 2.17 Å	33.4

CC(=O)[C@@H]1C[C@H](C(=O)O)CCC1=O

conformer	shape	energy above the lowest (kJ/mol)
1	C1-C2-C4-C5 -163°; C5-C6-C7-O8 -110°; C6-C7-O9-H21 -178°	0.0
2	C1-C2-C4-C5 -164°; C5-C6-C7-O8 -12°; C6-C7-O9-H21 179°	1.8
3	C1-C2-C4-C5 -167°; C5-C6-C7-O8 107°; C6-C7-O9-H21 178°	3.0
4	C1-C2-C4-C5 50°; C5-C6-C7-O8 -15°; C6-C7-O9-H21 178°	3.4
5	C1-C2-C4-C5 52°; C5-C6-C7-O8 -107°; C6-C7-O9-H21 -178°	4.3

C#C[C@@H]1CCC[C@@H](OC(C)=O)N1

conformer	shape	energy above the lowest (kJ/mol)
1	C6-C7-O8-C9 -82°; C7-O8-C9-C10 -179°; C2 on C3 axial; O8 on C7 equatorial	0.0
2	C6-C7-O8-C9 -77°; C7-O8-C9-C10 -178°	12.3
3	C6-C7-O8-C9 56°; C7-O8-C9-C10 178°; C2 on C3 axial; O8 on C7 equatorial	16.0
4	C6-C7-O8-C9 -85°; C7-O8-C9-C10 179°	17.2
5	C6-C7-O8-C9 -82°; C7-O8-C9-C10 -179°	20.5